Calculated geometry (gas phase, Å, at the energy minimum)

COC(=O)Oc1c(F)ncnc1OC[Si](C)(C)C, C10H15FN2O4Si:

33
COC(=O)Oc1c(F)ncnc1OC[Si](C)(C)C
H -2.4409 -1.5674 -3.9415
C 3.6131 -1.4136 1.2845
H -2.1511 0.1840 -4.1366
C -2.9796 2.5980 0.8688
H 0.7825 -2.9527 1.9058
Si 1.9153 -1.2293 0.5339
H 2.6868 -0.0185 -1.4852
C -2.2248 1.5071 0.5054
C -1.3992 3.2848 2.2870
C 2.0159 -0.8559 -1.2895
O -2.6927 0.5575 -0.3702
C 1.0844 0.2434 1.3790
C -2.0441 0.5106 -1.5591
C -0.9825 1.3881 1.1391
H 2.3808 -1.7172 -1.8507
H -0.8811 -0.8493 -3.4514
H 4.1469 -2.2511 0.8332
N -2.5971 3.4946 1.7558
O -0.2421 0.3398 0.8061
O -2.5242 -0.5284 -2.2221
F -4.1631 2.7751 0.3086
N -0.5647 2.2774 2.0272
O -1.2029 1.2789 -1.9255
H -1.0610 4.0109 3.0125
C 0.8752 -2.7452 0.8390
C -1.9537 -0.6933 -3.5272
H 4.2138 -0.5166 1.1296
H 1.0323 -0.5848 -1.6762
H 1.6170 1.1793 1.2006
H 3.5555 -1.5983 2.3580
H 0.9988 0.1268 2.4611
H -0.1290 -2.6112 0.4351
H 1.3156 -3.6234 0.3649

Rotational constants (GHz): 0.503, 0.271, 0.195

Cc1ccc(F)cc1F, C7H6F2:

15
Cc1ccc(F)cc1F
C -1.5393 -0.1426 -1.3448
F 0.7772 2.2763 -0.0756
H -1.7148 -2.1991 -0.7991
H -1.1807 1.9466 -1.7339
C 0.1366 1.1088 -0.2556
C 1.6776 0.1358 1.4710
C 0.5484 0.0129 0.4924
C -1.1855 -1.2733 -0.6354
H 1.4566 0.8825 2.2322
H 2.5952 0.4445 0.9726
C -0.8942 1.0697 -1.1750
H 1.8564 -0.8166 1.9634
F -2.5419 -0.2131 -2.2332
C -0.1403 -1.1782 0.2783
H 0.1487 -2.0541 0.8426

Rotational constants (GHz): 3.098, 1.281, 0.912